Isomers, calculated (gas phase, 298.15 K)

C15H14F2N4O2 (±0.3 kcal/mol):

| isomer | relative enthalpy (kcal/mol) |
| --- | --- |
| C=C[C@]1(Oc2cc3nc(F)ncc3nc2F)CC[C@H](/C=N\O)C1 | 0.9 |
| C=C[C@]1(Oc2cc3nc(F)ncc3nc2F)CC[C@H](/C=N/O)C1 | 0.5 |
| C=C[C@]1(Oc2cc3nc(F)ncc3nc2F)CC[C@@H](/C=N/O)C1 | 0.1 |
| C=C[C@]1(Oc2cc3nc(F)ncc3nc2F)CC[C@@H](/C=N\O)C1 | 0.0 |

C13H15ClN4O2 (±0.9 kcal/mol):

| isomer | relative enthalpy (kcal/mol) |
| --- | --- |
| N#COCCNCc1nc2c(nc1Cl)CCC[C@H]2C=O | 10.6 |
| N[C@]1(Cc2ccccc2O)Cc2[nH]nnc2O[C@@H](Cl)C1 | 0.0 |

C20H19NO2 (±1 kcal/mol):

| isomer | relative enthalpy (kcal/mol) |
| --- | --- |
| C[C@H]1C[C@@H]1OC(=O)c1c(/C=C/c2ccccc2)ccc2c1CN2 | 64.1 |
| Oc1ccccc1CCc1cccc2c3c(cnc12)CCOC3 | 1.7 |
| C=Cc1ccc2cc3cc(C(N)=O)c(OCC)c(C)c3cc2c1 | 0.0 |